Proton affinities (calculated, gas phase, 298.15 K, ±0.02 eV)

O=CCc1cccs1

ion formed: atom; proton affinity (eV)
- [OH+]=CCc1cccs1: O; 8.328

C#CC(=S)CC(=O)OC

- C#CC(=S)CC(=[OH+])OC: O; 8.931
- C#CC(=[SH+])CC(=O)OC: S; 8.890
- C#CC(=S)CC(=O)[OH+]C: O; 7.540

C#CC(=S)CCCl

- C#CC(=[SH+])CCCl: S; 8.565